**Computed geometry (isolated molecules, Å, at the energy minimum)**

25
C9H5F3N6OS
O 3.342 2.838 -0.437
N -5.802 -2.944 -0.598
H 3.805 2.159 -0.959
H 0.773 -1.876 -2.397
H -1.150 0.988 0.855
C -2.272 -1.433 -0.528
N -0.163 1.173 0.861
F 4.282 1.028 1.334
C 3.181 1.740 1.570
H 0.153 2.053 1.229
C 0.173 -0.514 -0.842
C 1.071 -1.041 -1.779
S -4.469 -2.715 -1.592
C 1.931 0.970 -0.328
F 3.534 2.828 2.227
C -4.384 -1.896 0.750
F 2.379 1.008 2.341
N 2.293 -0.579 -1.998
C -1.144 -1.025 -0.694
H -4.119 -1.472 1.704
C -3.582 -1.933 -0.370
N -5.606 -2.465 0.582
N 2.706 0.443 -1.246
N 2.463 2.100 0.380
C 0.606 0.565 -0.066

Structure: Nc1c(C#Cc2cnns2)cnnc1N(O)C(F)(F)F

21
C8H9FO3
O 0.139 2.116 1.437
H -3.076 1.313 -0.187
O -1.070 1.447 -0.341
C 1.911 0.110 -0.107
C -0.554 -2.644 0.155
O 0.576 -1.469 -1.370
C 0.292 -1.705 0.830
H 2.774 -0.091 -0.741
C -0.340 -2.454 -1.169
H -0.733 -2.917 -2.054
C 0.067 1.724 0.304
H 0.964 1.359 -1.614
H -1.221 -3.363 0.595
H 0.396 -1.554 1.890
H -2.195 0.891 1.309
C 1.268 1.411 -0.571
F 2.190 2.427 -0.436
C -2.250 1.573 0.464
H -2.348 2.592 0.829
C 0.954 -1.023 -0.138
H 2.257 0.257 0.915

Structure: COC(=O)[C@@H](F)Cc1ccco1

25
C11H11FO2
H 1.032 1.305 0.403
H 1.216 -0.911 3.419
C -2.444 1.184 -0.756
H -0.674 1.933 -1.721
H 2.981 -0.429 -1.231
C -2.397 -1.172 -0.186
C 1.184 -0.070 2.735
C 0.882 -0.281 -1.824
H 1.780 0.757 3.121
C -3.032 0.058 -0.212
C -0.497 -0.150 -1.281
F -4.265 0.159 0.313
C -1.121 -1.269 -0.728
O 1.863 -1.650 1.085
H -2.980 2.121 -0.758
C -1.165 1.071 -1.293
C 1.669 -0.489 1.374
H -2.894 -2.024 0.253
C 2.052 0.087 -1.023
H -0.600 -2.216 -0.703
H 1.019 -1.050 -2.577
H 2.757 1.201 0.673
O 1.597 0.927 -2.091
C 1.882 0.623 0.367
H 0.156 0.287 2.643

Structure: CC(=O)C[C@@H]1O[C@@H]1c1ccc(F)cc1